Bond lengths and angles (calculated, isolated molecules, atoms numbered as in the SMILES, hydrogens last)

N[C@H](CO)C(=O)NC[C@H]1CO1

bond	length (Å)
N1-C2	1.460
C2-C3	1.529
C3-O4	1.405
C2-C5	1.527
C5=O6	1.229
C5-N7	1.343
N7-C8	1.446
C8-C9	1.500
C9-C10	1.459
C10-O11	1.431
O11-C9	1.431

angle	value (degrees)
N1-C2-C3	114.2
N1-C2-C5	110.6
C3-C2-C5	109.9
C2-C3-O4	112.7
C2-C5-O6	121.5
C2-C5-N7	115.3
O6-C5-N7	123.1
C5-N7-C8	121.7
N7-C8-C9	111.5
C8-C9-C10	121.1
C8-C9-O11	115.1
C10-C9-O11	59.4
C9-C10-O11	59.3
C10-O11-C9	61.3

N[C@H](CO)C(=O)NCCl

bond	length (Å)
N1-C2	1.460
C2-C3	1.530
C3-O4	1.404
C2-C5	1.525
C5=O6	1.222
C5-N7	1.357
N7-C8	1.415
C8-Cl9	1.803

angle	value (degrees)
N1-C2-C3	114.2
N1-C2-C5	110.8
C3-C2-C5	109.9
C2-C3-O4	112.9
C2-C5-O6	121.9
C2-C5-N7	115.1
O6-C5-N7	123.0
C5-N7-C8	121.4
N7-C8-Cl9	112.5

N[C@H](CO)C(=O)NCF

bond	length (Å)
N1-C2	1.460
C2-C3	1.522
C3-O4	1.416
C2-C5	1.529
C5=O6	1.218
C5-N7	1.361
N7-C8	1.414
C8-F9	1.389

angle	value (degrees)
N1-C2-C3	114.5
N1-C2-C5	109.9
C3-C2-C5	108.8
C2-C3-O4	110.7
C2-C5-O6	121.9
C2-C5-N7	114.3
O6-C5-N7	123.8
C5-N7-C8	121.6
N7-C8-F9	111.0

N[C@H](Cc1ccccc1)C(=O)NCC(=O)O

bond	length (Å)
N1-C2	1.459
C2-C3	1.534
C3-C4	1.504
C4:C5	1.394
C5:C6	1.393
C6:C7	1.389
C7:C8	1.393
C8:C9	1.389
C2-C10	1.519
C10=O11	1.233
C10-N12	1.339
N12-C13	1.450
C13-C14	1.527
C14=O15	1.200
C14-O16	1.334
C9:C4	1.397

angle	value (degrees)
N1-C2-C3	110.3
N1-C2-C10	111.1
C3-C2-C10	107.8
C2-C3-C4	111.7
C3-C4-C5	121.0
C3-C4-C9	120.3
C5-C4-C9	118.7
C4-C5-C6	120.8
C5-C6-C7	120.0
C6-C7-C8	119.7
C7-C8-C9	120.2
C8-C9-C4	120.7
C2-C10-O11	121.0
C2-C10-N12	116.0

N[C@H](Cc1ccccc1)C(=O)NC[C@H]1CO1

bond	length (Å)
N1-C2	1.463
C2-C3	1.539
C3-C4	1.505
C4:C5	1.396
C5:C6	1.392
C6:C7	1.390
C7:C8	1.392
C8:C9	1.390
C2-C10	1.532
C10=O11	1.220
C10-N12	1.350
N12-C13	1.438
C13-C14	1.509
C14-C15	1.461
C15-O16	1.432
C9:C4	1.397
O16-C14	1.423

angle	value (degrees)
N1-C2-C3	114.4
N1-C2-C10	111.9
C3-C2-C10	109.4
C2-C3-C4	111.9
C3-C4-C5	120.6
C3-C4-C9	120.7
C5-C4-C9	118.6
C4-C5-C6	121.0
C5-C6-C7	119.9
C6-C7-C8	119.6
C7-C8-C9	120.4
C8-C9-C4	120.5
C2-C10-O11	120.9
C2-C10-N12	114.9